# Calculated reaction enthalpies from bond strengths (isolated molecules, 298.15 K, bond dissociation enthalpies in kJ/mol, from a machine-learned potential, ±2 kJ/mol)

FC(F)(F)C1C=COC1 + ammonia, N -> NF + FC(F)C1C=COC1: ΔH 265.1 kJ/mol
  broken: F-C in FC(F)(F)C1C=COC1 535.1, N-H in ammonia, N 448.6
  formed: F-N in NF 291.8, C-H in FC(F)C1C=COC1 426.8